**Conformers (computed, isolated molecules, atoms numbered as in the SMILES, hydrogens last, ±0.4 kJ/mol)**

NCCN(C=O)CCC(=O)O:

{"conformer": "1", "shape": "H12-N1-C2-C3 -72°; N1-C2-C3-N4 -68°; C2-C3-N4-C5 -72°; C3-N4-C5-O6 4°; C3-N4-C7-C8 -77°; hydrogen bond O11-H···N1 1.79 Å", "delta_e_kj_per_mol": 0.00}
{"conformer": "2", "shape": "H12-N1-C2-C3 167°; N1-C2-C3-N4 -68°; C2-C3-N4-C5 -75°; C3-N4-C5-O6 3°; C3-N4-C7-C8 -81°", "delta_e_kj_per_mol": 8.44}
{"conformer": "3", "shape": "H12-N1-C2-C3 174°; N1-C2-C3-N4 -67°; C2-C3-N4-C5 -106°; C3-N4-C5-O6 -178°; C3-N4-C7-C8 -110°", "delta_e_kj_per_mol": 12.56}
{"conformer": "4", "shape": "H12-N1-C2-C3 61°; N1-C2-C3-N4 -175°; C2-C3-N4-C5 -73°; C3-N4-C5-O6 176°; C3-N4-C7-C8 -92°", "delta_e_kj_per_mol": 14.07}
{"conformer": "5", "shape": "H12-N1-C2-C3 -72°; N1-C2-C3-N4 -177°; C2-C3-N4-C5 -105°; C3-N4-C5-O6 -178°; C3-N4-C7-C8 100°", "delta_e_kj_per_mol": 14.92}

NCCN(C=O)CCF:

{"conformer": "1", "shape": "H10-N1-C2-C3 -164°; N1-C2-C3-N4 -60°; C2-C3-N4-C5 111°; C3-N4-C5-O6 177°; C3-N4-C7-C8 113°", "delta_e_kj_per_mol": 0.00}
{"conformer": "2", "shape": "H10-N1-C2-C3 75°; N1-C2-C3-N4 -61°; C2-C3-N4-C5 -74°; C3-N4-C5-O6 3°; C3-N4-C7-C8 -74°", "delta_e_kj_per_mol": 4.46}
{"conformer": "3", "shape": "H10-N1-C2-C3 170°; N1-C2-C3-N4 57°; C2-C3-N4-C5 89°; C3-N4-C5-O6 178°; C3-N4-C7-C8 -95°", "delta_e_kj_per_mol": 7.26}
{"conformer": "4", "shape": "H10-N1-C2-C3 174°; N1-C2-C3-N4 47°; C2-C3-N4-C5 -99°; C3-N4-C5-O6 -8°; C3-N4-C7-C8 68°", "delta_e_kj_per_mol": 9.23}
{"conformer": "5", "shape": "H10-N1-C2-C3 -164°; N1-C2-C3-N4 66°; C2-C3-N4-C5 80°; C3-N4-C5-O6 2°; C3-N4-C7-C8 -81°", "delta_e_kj_per_mol": 11.83}

NCCN(C=O)CCN:

{"conformer": "1", "shape": "H10-N1-C2-C3 66°; N1-C2-C3-N4 -59°; C2-C3-N4-C5 123°; C3-N4-C5-O6 172°; C3-N4-C7-C8 121°; hydrogen bond N1-H···N9 2.28 Å", "delta_e_kj_per_mol": 0.00}
{"conformer": "2", "shape": "H10-N1-C2-C3 165°; N1-C2-C3-N4 -66°; C2-C3-N4-C5 -81°; C3-N4-C5-O6 -1°; C3-N4-C7-C8 75°", "delta_e_kj_per_mol": 3.22}
{"conformer": "3", "shape": "H10-N1-C2-C3 -55°; N1-C2-C3-N4 60°; C2-C3-N4-C5 -114°; C3-N4-C5-O6 -180°; C3-N4-C7-C8 -102°", "delta_e_kj_per_mol": 4.96}
{"conformer": "4", "shape": "H10-N1-C2-C3 -58°; N1-C2-C3-N4 61°; C2-C3-N4-C5 -105°; C3-N4-C5-O6 180°; C3-N4-C7-C8 95°", "delta_e_kj_per_mol": 5.92}
{"conformer": "5", "shape": "H10-N1-C2-C3 71°; N1-C2-C3-N4 -177°; C2-C3-N4-C5 -97°; C3-N4-C5-O6 177°; C3-N4-C7-C8 105°", "delta_e_kj_per_mol": 7.30}

NCCN(C=O)Cc1ccc(F)cc1:

{"conformer": "1", "shape": "H15-N1-C2-C3 -62°; N1-C2-C3-N4 56°; C2-C3-N4-C5 -112°; C3-N4-C5-O6 178°; C3-N4-C7-C8 -89°", "delta_e_kj_per_mol": 0.00}
{"conformer": "2", "shape": "H15-N1-C2-C3 -176°; N1-C2-C3-N4 -61°; C2-C3-N4-C5 114°; C3-N4-C5-O6 174°; C3-N4-C7-C8 -67°", "delta_e_kj_per_mol": 0.02}
{"conformer": "3", "shape": "H15-N1-C2-C3 167°; N1-C2-C3-N4 -66°; C2-C3-N4-C5 -84°; C3-N4-C5-O6 -1°; C3-N4-C7-C8 64°", "delta_e_kj_per_mol": 1.89}
{"conformer": "4", "shape": "H15-N1-C2-C3 52°; N1-C2-C3-N4 47°; C2-C3-N4-C5 -98°; C3-N4-C5-O6 -6°; C3-N4-C7-C8 61°", "delta_e_kj_per_mol": 2.23}
{"conformer": "5", "shape": "H15-N1-C2-C3 -54°; N1-C2-C3-N4 -59°; C2-C3-N4-C5 103°; C3-N4-C5-O6 -1°; C3-N4-C7-C8 -63°", "delta_e_kj_per_mol": 3.31}

NCCN(C=O)Cc1ccc(N)cc1:

{"conformer": "1", "shape": "H15-N1-C2-C3 170°; N1-C2-C3-N4 58°; C2-C3-N4-C5 -111°; C3-N4-C5-O6 178°; C3-N4-C7-C8 -87°", "delta_e_kj_per_mol": 0.00}
{"conformer": "2", "shape": "H15-N1-C2-C3 66°; N1-C2-C3-N4 -62°; C2-C3-N4-C5 113°; C3-N4-C5-O6 175°; C3-N4-C7-C8 -69°", "delta_e_kj_per_mol": 3.03}
{"conformer": "3", "shape": "H15-N1-C2-C3 74°; N1-C2-C3-N4 65°; C2-C3-N4-C5 83°; C3-N4-C5-O6 0°; C3-N4-C7-C8 -63°", "delta_e_kj_per_mol": 5.18}
{"conformer": "4", "shape": "H15-N1-C2-C3 76°; N1-C2-C3-N4 -57°; C2-C3-N4-C5 -82°; C3-N4-C5-O6 3°; C3-N4-C7-C8 64°", "delta_e_kj_per_mol": 6.17}
{"conformer": "5", "shape": "H15-N1-C2-C3 171°; N1-C2-C3-N4 174°; C2-C3-N4-C5 -82°; C3-N4-C5-O6 0°; C3-N4-C7-C8 -63°", "delta_e_kj_per_mol": 6.76}

NCN(C=O)CC(N)=O:

{"conformer": "1", "shape": "H10-N1-C2-N3 61°; N1-C2-N3-C4 -104°; C2-N3-C4-O5 171°; C2-N3-C6-C7 -88°; N3-C6-C7-N8 -76°; hydrogen bond N8-H···O5 2.07 Å", "delta_e_kj_per_mol": 0.00}
{"conformer": "2", "shape": "H10-N1-C2-N3 -169°; N1-C2-N3-C4 -70°; C2-N3-C4-O5 0°; C2-N3-C6-C7 -75°; N3-C6-C7-N8 5°; hydrogen bond N8-H···N1 2.00 Å", "delta_e_kj_per_mol": 4.93}
{"conformer": "3", "shape": "H10-N1-C2-N3 71°; N1-C2-N3-C4 116°; C2-N3-C4-O5 172°; C2-N3-C6-C7 -87°; N3-C6-C7-N8 -75°; hydrogen bond N8-H···O5 2.09 Å", "delta_e_kj_per_mol": 7.11}
{"conformer": "4", "shape": "H10-N1-C2-N3 158°; N1-C2-N3-C4 118°; C2-N3-C4-O5 174°; C2-N3-C6-C7 -90°; N3-C6-C7-N8 -78°; hydrogen bond N8-H···O5 2.09 Å", "delta_e_kj_per_mol": 8.84}